Isomers, computed (isolated molecules, 298.15 K)

C14H19NOS (±0.3 kcal/mol):

isomer: enthalpy above the lowest of these (kcal/mol)
- C=C[C@H](S/C=C\N(C)C)c1ccc(OC)cc1: 3.3
- C=C[C@H](S/C=C/N(C)C)c1ccc(OC)cc1: 0.0

C17H29N3O (±0.3 kcal/mol):

- C(=C\[C@]12CCCN[C@@H]1OCCC2)/N1CC[C@H]2NCC[C@@H]2C1: 0.0
- C(=C/[C@]12CCCN[C@H]1OCCC2)/N1CC[C@H]2NCC[C@H]2C1: 3.3
- C(=C\[C@]12CCCN[C@H]1OCCC2)/N1CC[C@H]2NCC[C@H]2C1: 6.8
- C(=C/[C@]12CCCN[C@H]1OCCC2)/N1CC[C@H]2NCC[C@@H]2C1: 7.1

C9H10N2O2Si (±0.2 kcal/mol):

- O=C1NC(=O)[C@H](c2ccncc2)[C@@H]1[SiH3]: 0.5
- O=C1NC(=O)[C@H](c2ccncc2)[C@H]1[SiH3]: 0.0

C13H18F2O (±0.3 kcal/mol):

- C#C[C@]12CCCC[C@H]1C[C@@H](C(F)F)C[C@@H]2O: 0.0
- C#C[C@]12CCCC[C@H]1C[C@H](C(F)F)C[C@H]2O: 2.7
- C#C[C@]12CCCC[C@H]1C[C@H](C(F)F)C[C@@H]2O: 6.3
- C#C[C@]12CCCC[C@H]1C[C@@H](C(F)F)C[C@H]2O: 1.1

C6H9BrO3 (±0.2 kcal/mol):

- COCC(=O)/C=C/[C@H](O)Br: 1.1
- COCC(=O)/C=C\[C@H](O)Br: 0.0

C7H12O3 (±0.5 kcal/mol):

- CC[C@H]1C[C@@H](CO)C(=O)O1: 0.0
- CC(=O)OCC(C)(C)C=O: 4.8